# Computed dissociation curves (gas phase, molecules kept rigid in the shapes that they have in contact, zero with the same shapes far apart, from a machine-learned potential, ±0.4 kJ/mol)

## O=C(Br)CF and FC(F)F, C···F

distance (Å)	energy (kJ/mol)
2.65	-7
2.85	-16
3.05	-17
3.25	-17
3.45	-15
3.75	-11
4.05	-9
4.55	-5
5.05	-4
6.05	-2
7.05	-1
9.05	0

## Oc1ccccc1 and [SiH4], C···Si

distance (Å)	energy (kJ/mol)
3.20	-5
3.40	-9
3.60	-10
3.80	-10
4.00	-8
4.30	-6
4.60	-5
5.10	-3
5.60	-2
6.60	-1
7.60	0
9.60	0